# Electron affinities of radicals, calculated (gas phase, 298.15 K, machine-learned potential, ±0.6 kcal/mol)

| radical | anion | electron affinity (kcal/mol) |
| --- | --- | --- |
| O=C([CH]Cc1ccccc1)NCC1CC1 | O=C([CH-]Cc1ccccc1)NCC1CC1 | 39.1 |
| NC(=O)[CH]NC(=O)C(CC(=O)O)C1CC1 | NC(=O)[CH-]NC(=O)C(CC(=O)O)C1CC1 | 43.7 |
| NC(=O)CNC(=O)C([CH]C(=O)O)C1CC1 | NC(=O)CNC(=O)C([CH-]C(=O)O)C1CC1 | 63.3 |
| NC(=O)CNC(=O)[C](CC(=O)O)C1CC1 | NC(=O)CNC(=O)[C-](CC(=O)O)C1CC1 | 63.6 |
| O=C(CCc1ccccc1)[N]CC1CC1 | O=C(CCc1ccccc1)[N-]CC1CC1 | 65.1 |
| FC(F)(F)Oc1ccc2c(c1)=N[N]N=2 | FC(F)(F)Oc1ccc2n[n-]nc2c1 | 88.4 |
| [NH]C(=O)CNC(=O)C(CC(=O)O)C1CC1 | [NH-]C(=O)CNC(=O)C(CC(=O)O)C1CC1 | 88.7 |
| NC(=O)C[N]C(=O)C(CC(=O)O)C1CC1 | NC(=O)C[N-]C(=O)C(CC(=O)O)C1CC1 | 92.9 |
| [O]C(=O)C=[O+][O-] | O=C([O-])C=[O+][O-] | 97.0 |
| NC(=O)CNC(=O)C(CC([O])=O)C1CC1 | NC(=O)CNC(=O)C(CC(=O)[O-])C1CC1 | 101.3 |